Computed proton affinities (gas phase, 298.15 K, machine-learned potential, ±2 kJ/mol)

**CC(=O)OC1CN(C(C)C)CCO1**

ion formed,atom,proton affinity (kJ/mol)
CC(=O)OC1C[NH+](C(C)C)CCO1,N,978.9
CC(=O)OC1CN(C(C)C)CC[OH+]1,O,857.7

**CC(=O)OC1CN(C(N)=O)CCO1**

ion formed,atom,proton affinity (kJ/mol)
CC(=O)OC1CN(C(N)=[OH+])CCO1,O,912.1
CC(=[OH+])OC1CN(C(N)=O)CCO1,O,870.0
CC(=O)OC1CN(C(N)=O)CC[OH+]1,O,833.6

**CC(=O)OC1CN(C)CCO1**

ion formed,atom,proton affinity (kJ/mol)
CC(=O)OC1C[NH+](C)CCO1,N,935.9
CC(=O)OC1CN(C)CC[OH+]1,O,855.0

**CC(=O)OC1CN(C=O)CCO1**

ion formed,atom,proton affinity (kJ/mol)
CC(=O)OC1CN(C=[OH+])CCO1,O,886.5
CC(=[OH+])OC1CN(C=O)CCO1,O,835.7

**CC(=O)OC1CN(CN)CCO1**

ion formed,atom,proton affinity (kJ/mol)
CC(=O)OC1C[NH+](CN)CCO1,N,965.6
CC(=O)OC1CN(CN)CC[OH+]1,O,862.2

**CC(=O)OC1CN(Cc2ccccc2)CCO1**

ion formed,atom,proton affinity (kJ/mol)
CC(=O)OC1C[NH+](Cc2ccccc2)CCO1,N,965.6
CC(=[OH+])OC1CN(Cc2ccccc2)CCO1,O,868.3

**CC(=O)OC1CN(Cl)CCO1**

ion formed,atom,proton affinity (kJ/mol)
CC(=O)OC1C[NH+](Cl)CCO1,N,880.4
CC(=[OH+])OC1CN(Cl)CCO1,O,850.3
CC(=O)OC1CN(Cl)CC[OH+]1,O,829.6
CC(=O)[OH+]C1CN(Cl)CCO1,O,787.3

**CC(=O)OC1CN(N)CCO1**

ion formed,atom,proton affinity (kJ/mol)
CC(=O)OC1C[NH+](N)CCO1,N,933.3
CC(=O)OC1CN([NH3+])CCO1,N,914.2
CC(=O)OC1CN(N)CC[OH+]1,O,845.0

**CC(=O)OC1CN(OC(C)=O)CCO1**

ion formed,atom,proton affinity (kJ/mol)
CC(=O)OC1C[NH+](OC(C)=O)CCO1,N,909.2
CC(=O)OC1CN(OC(C)=[OH+])CCO1,O,866.1
CC(=O)ON1CCOC(OC(C)=[OH+])C1,O,861.7
CC(=O)OC1CN(OC(C)=O)CC[OH+]1,O,836.7
CC(=O)ON1CCOC([OH+]C(C)=O)C1,O,831.6

**CC(=O)OC1CN(S)CCO1**

ion formed,atom,proton affinity (kJ/mol)
CC(=O)OC1C[NH+](S)CCO1,N,909.2
CC(=O)OC1CN(S)CC[OH+]1,O,834.5
CC(=[OH+])OC1CN(S)CCO1,O,826.3
CC(=O)OC1CN([SH2+])CCO1,S,780.0
CC(=O)[OH+]C1CN(S)CCO1,O,760.0

**CC(=O)OC1CN([N+](=O)[O-])CCO1**

ion formed,atom,proton affinity (kJ/mol)
CC(=[OH+])OC1CN([N+](=O)[O-])CCO1,O,820.1
CC(=O)OC1C[NH+]([N+](=O)[O-])CCO1,N,816.1
CC(=O)[OH+]C1CN([N+](=O)[O-])CCO1,O,766.1